Vibrations of OCc1cccc2cc(O)[nH]c12, C9H9NO2 (computed, isolated molecules, harmonic)

Harmonic vibrations (cm^-1): 89, 131, 144, 185, 252, 285, 310, 335, 362, 401, 478, 501, 529, 554, 579, 602, 650, 672, 730, 754, 774, 801, 883, 900, 966, 972, 1022, 1041, 1064, 1082, 1167, 1179, 1198, 1202, 1248, 1274, 1324, 1352, 1382, 1394, 1417, 1483, 1512, 1526, 1543, 1618, 1644, 1672, 3036, 3088, 3172, 3186, 3202, 3253, 3653, 3826, 3858
Zero-point energy: 105.0 kcal/mol
Entropy at 298.15 K (vibrations below 60 cm^-1 counted as 60): 408.4 J/(mol K)
Rotational constants (GHz): 1.313, 0.912, 0.550